Distorted molecules, computed positions (Å) and forces (eV/Å, ±0.009). Atoms in the order of the SMILES, hydrogens last

**OOC/C=C/CS**

Energy above the relaxed shape: 2.871 eV

O1: at (-2.466, 1.248, -1.097); force (-0.265, 8.426, -1.027)
O2: at (-2.661, 0.066, -0.694); force (-5.596, -4.670, -4.879)
C3: at (-1.896, -0.335, 0.217); force (6.912, -5.993, -1.278)
C4: at (-0.392, -0.389, -0.197); force (1.981, 1.285, 0.221)
C5: at (0.610, 0.404, 0.388); force (-1.613, -2.800, -3.278)
C6: at (2.051, 0.332, -0.077); force (-2.501, -2.105, 5.782)
S7: at (3.061, -0.315, 1.469); force (0.442, 2.066, -1.351)
H8: at (-1.732, 1.407, -1.692); force (0.711, -1.256, -0.240)
H9: at (-2.133, -1.383, 0.280); force (-0.465, -0.349, 1.028)
H10: at (-1.931, 0.192, 1.005); force (-0.559, 3.606, 6.475)
H11: at (-0.119, -1.062, -1.046); force (-0.287, 0.585, 0.677)
H12: at (0.265, 0.949, 1.208); force (0.196, 1.241, 1.219)
H13: at (2.219, -0.256, -0.863); force (0.233, -2.831, -2.865)
H14: at (2.557, 1.156, -0.270); force (1.753, 4.333, -0.465)
H15: at (2.509, -1.460, 1.606); force (-0.942, -1.538, -0.016)

**FCc1ccc(C2CCC2)cc1**

Energy above the relaxed shape: 0.364 eV

F1: at (-2.929, 3.172, 2.332); force (-0.061, 0.121, -0.071)
C2: at (-2.060, 2.210, 2.815); force (3.329, 3.799, -3.341)
C3: at (-1.376, 1.483, 1.693); force (0.063, 0.036, -0.063)
C4: at (-1.629, 1.787, 0.363); force (0.016, -0.024, -0.005)
C5: at (-0.977, 1.086, -0.649); force (0.004, -0.014, 0.023)
C6: at (-0.064, 0.075, -0.360); force (0.007, -0.005, 0.013)
C7: at (0.631, -0.670, -1.455); force (0.021, -0.008, 0.003)
C8: at (0.598, -2.220, -1.487); force (0.030, 0.011, 0.004)
C9: at (2.034, -2.192, -2.054); force (-0.033, 0.019, -0.030)
C10: at (2.179, -0.774, -1.464); force (-0.010, 0.017, 0.003)
C11: at (0.182, -0.221, 0.985); force (0.004, -0.018, -0.025)
C12: at (-0.464, 0.472, 1.996); force (-0.026, 0.022, 0.003)
H13: at (-1.333, 2.716, 3.450); force (0.080, 0.062, -0.057)
H14: at (-2.574, 1.604, 3.353); force (-3.414, -4.007, 3.528)
H15: at (-2.335, 2.566, 0.118); force (-0.006, 0.017, 0.002)
H16: at (-1.183, 1.330, -1.683); force (-0.004, 0.008, -0.014)
H17: at (0.296, -0.290, -2.421); force (-0.003, 0.005, -0.002)
H18: at (0.587, -2.623, -0.474); force (-0.010, 0.000, -0.003)
H19: at (-0.187, -2.695, -2.070); force (-0.007, -0.008, -0.006)
H20: at (2.023, -2.164, -3.143); force (0.006, -0.007, 0.015)
H21: at (2.730, -2.958, -1.724); force (0.014, -0.016, 0.009)
H22: at (2.731, -0.023, -2.026); force (-0.006, -0.014, -0.002)
H23: at (2.563, -0.812, -0.445); force (0.002, 0.003, 0.002)
H24: at (0.886, -1.002, 1.244); force (-0.004, 0.007, -0.001)
H25: at (-0.258, 0.226, 3.030); force (0.013, -0.005, 0.014)

**C=C[C@H](S/C=C\F)S(C)(=O)=O**

Energy above the relaxed shape: 0.388 eV

C1: at (-0.410, -2.646, 0.672); force (0.016, 0.277, 0.541)
C2: at (0.179, -1.937, -0.271); force (0.509, -0.780, -1.375)
C3: at (0.519, -0.497, -0.207); force (1.183, 0.459, -0.537)
S4: at (-0.010, 0.301, 1.278); force (-0.475, 0.291, 1.063)
C5: at (0.996, 1.737, 1.350); force (0.149, -0.228, -1.073)
C6: at (1.438, 2.283, 2.467); force (-1.509, -2.469, 1.064)
F7: at (1.142, 1.704, 3.680); force (0.368, 0.746, -0.979)
S8: at (-0.090, 0.300, -1.690); force (-1.036, 3.454, 1.386)
C9: at (-1.854, 0.260, -1.576); force (0.718, -2.651, -1.182)
O10: at (0.301, 1.689, -1.653); force (-0.024, -0.279, 0.488)
O11: at (0.334, -0.419, -2.799); force (0.888, -2.327, -2.452)
H12: at (-0.663, -2.208, 1.615); force (-0.156, 0.143, 0.372)
H13: at (-0.592, -3.684, 0.560); force (-0.167, -0.679, -0.219)
H14: at (0.453, -2.421, -1.236); force (-0.197, 0.450, 0.815)
H15: at (1.616, -0.327, -0.340); force (-0.641, -0.280, 0.075)
H16: at (1.245, 2.200, 0.397); force (-0.106, -0.012, 0.222)
H17: at (2.010, 3.136, 2.510); force (1.120, 1.727, 0.360)
H18: at (-2.252, 0.676, -2.486); force (0.100, 0.070, -0.354)
H19: at (-2.111, -0.827, -1.491); force (-0.086, 1.000, -0.051)
H20: at (-2.166, 0.803, -0.759); force (-0.654, 1.089, 1.838)

**O=C1N[C@H](c2ccc([N+](=O)[O-])cc2)[C@H]1CF**

Energy above the relaxed shape: 6.592 eV

O1: at (0.259, 0.060, -4.101); force (7.426, 1.988, -24.375)
C2: at (-0.002, -0.050, -3.114); force (-6.361, -2.406, 23.069)
N3: at (-0.880, 0.691, -2.354); force (0.212, -3.317, 3.207)
C4: at (-0.939, -0.299, -1.229); force (5.108, 4.456, 1.084)
C5: at (-0.438, 0.320, 0.104); force (-1.763, -2.627, -0.378)
C6: at (-0.822, -0.331, 1.255); force (-1.156, -1.967, 4.009)
C7: at (-0.266, 0.113, 2.534); force (-5.319, -5.071, -1.752)
C8: at (0.512, 1.151, 2.448); force (-2.104, -4.385, 15.282)
N9: at (1.041, 1.524, 3.961); force (0.245, 1.107, -0.659)
O10: at (1.762, 2.537, 3.910); force (-0.734, -1.387, 1.091)
O11: at (0.712, 0.879, 4.981); force (0.650, 1.257, -2.261)
C12: at (0.997, 1.692, 1.516); force (6.016, 8.633, -11.686)
C13: at (0.474, 1.274, 0.279); force (2.017, 2.701, -1.154)
C14: at (0.270, -1.077, -1.862); force (-10.462, 0.049, -5.150)
C15: at (-0.189, -2.450, -2.203); force (3.819, 0.479, -5.287)
F16: at (-1.389, -2.656, -2.709); force (-3.469, 1.076, -0.604)
H17: at (-1.450, 1.460, -2.397); force (-1.431, 2.068, -0.943)
H18: at (-1.832, -0.712, -0.972); force (-2.468, -1.755, -0.258)
H19: at (-1.578, -1.238, 1.320); force (1.627, 2.012, -0.500)
H20: at (-0.621, -0.350, 3.499); force (0.722, 0.675, -1.271)
H21: at (1.682, 2.619, 1.603); force (-1.117, -1.925, -0.249)
H22: at (0.790, 1.820, -0.578); force (0.355, 0.287, -0.638)
H23: at (1.145, -0.996, -1.545); force (7.189, 0.573, 3.386)
H24: at (-0.090, -3.073, -1.475); force (0.609, -3.541, 5.100)
H25: at (0.424, -2.944, -3.024); force (0.391, 1.017, 0.937)

**C=CCC[C@H](CN)c1ccc(C(F)(F)F)cc1**

Energy above the relaxed shape: 7.810 eV

C1: at (3.732, 1.359, -2.709); force (6.344, 2.437, -13.618)
C2: at (3.205, 1.017, -1.691); force (-5.021, -0.541, 11.149)
C3: at (1.751, 0.730, -1.351); force (3.212, -4.884, -6.159)
C4: at (1.032, 1.673, -0.648); force (-5.685, 3.745, -0.694)
C5: at (-0.538, 1.362, -0.625); force (2.634, -4.930, 3.481)
C6: at (-1.365, 2.349, -0.027); force (-1.929, -5.399, 9.849)
N7: at (-2.751, 1.992, 0.141); force (-2.484, -3.825, 0.474)
C8: at (-0.745, -0.088, 0.181); force (1.665, 6.537, -2.944)
C9: at (-1.209, -1.136, -0.400); force (-4.857, -1.959, -8.126)
C10: at (-1.459, -2.248, 0.217); force (-0.982, -8.446, 2.061)
C11: at (-0.966, -2.449, 1.556); force (-3.179, -4.962, -4.119)
C12: at (-1.193, -3.794, 2.237); force (4.677, 0.782, 0.284)
F13: at (-0.108, -4.063, 3.058); force (2.397, -0.270, -1.445)
F14: at (-1.410, -4.856, 1.519); force (-0.052, -0.485, -1.566)
F15: at (-2.006, -3.775, 3.165); force (-6.646, 0.997, 3.216)
C16: at (-0.299, -1.483, 2.094); force (1.421, 1.135, 4.096)
C17: at (-0.288, -0.330, 1.369); force (3.859, 5.141, 6.145)
H18: at (4.882, 1.667, -2.845); force (-2.792, -0.632, 0.615)
H19: at (3.224, 1.214, -3.845); force (1.080, 0.495, 3.182)
H20: at (3.699, 1.273, -0.753); force (0.628, -0.464, 0.026)
H21: at (1.860, -0.278, -0.928); force (-0.874, 0.116, 0.247)
H22: at (1.367, 0.591, -2.467); force (-0.120, 0.008, 2.249)
H23: at (1.235, 1.825, 0.349); force (1.196, 0.578, 2.096)
H24: at (0.991, 2.619, -1.247); force (0.705, -0.250, 0.873)
H25: at (-0.907, 1.268, -1.554); force (-0.891, -1.130, -3.660)
H26: at (-1.160, 3.124, -0.469); force (0.946, 8.709, -4.602)
H27: at (-1.009, 2.483, 1.072); force (0.331, 0.304, -1.460)
H28: at (-3.468, 2.632, 0.531); force (1.510, -0.367, -0.348)
H29: at (-2.901, 0.960, 0.673); force (0.809, 3.965, -1.893)
H30: at (-1.740, -1.157, -1.432); force (1.442, 0.696, 1.345)
H31: at (-1.916, -3.312, -0.353); force (1.193, 3.592, 1.647)
H32: at (0.040, -1.654, 3.160); force (0.024, 0.895, -1.497)
H33: at (0.154, 0.591, 1.932); force (-0.561, -1.586, -0.908)

**O=C(CBr)/N=C/B(O)O**

Energy above the relaxed shape: 1.408 eV

O1: at (0.457, 0.721, -2.311); force (-0.436, -0.198, 0.324)
C2: at (-0.008, -0.120, -1.585); force (0.691, 0.632, 0.503)
C3: at (-0.249, -1.533, -1.938); force (1.630, -1.093, -1.985)
Br4: at (0.419, -1.977, -3.805); force (-0.457, 0.357, 1.193)
N5: at (-0.334, 0.102, -0.196); force (-1.401, -0.875, -1.845)
C6: at (0.491, 0.777, 0.456); force (-1.276, 0.181, 4.565)
B7: at (0.095, 1.034, 2.081); force (4.887, 1.914, -4.175)
O8: at (-1.003, 0.587, 2.494); force (-6.167, -4.129, -0.139)
O9: at (0.981, 1.803, 2.804); force (1.843, -1.263, -7.240)
H10: at (0.278, -2.245, -1.323); force (0.342, 0.173, 0.378)
H11: at (-1.243, -1.846, -1.948); force (-1.729, -0.058, 0.012)
H12: at (1.398, 1.086, 0.107); force (2.393, 0.947, -1.459)
H13: at (-1.532, -0.050, 1.799); force (2.203, 2.556, 2.260)
H14: at (0.657, 1.850, 3.595); force (-2.519, 0.854, 7.610)

**CC(C)CO[SiH2]c1ccc(F)cc1**

Energy above the relaxed shape: 0.682 eV

C1: at (2.883, -0.583, 0.323); force (0.005, 0.010, -0.004)
C2: at (2.043, -1.468, 1.232); force (0.008, -0.032, -0.031)
C3: at (2.316, -1.172, 2.700); force (0.030, 0.058, -0.005)
C4: at (0.566, -1.291, 0.941); force (0.014, 0.026, -0.014)
O5: at (0.286, -1.706, -0.390); force (-0.005, 0.008, -0.008)
Si6: at (-1.190, -1.500, -1.064); force (-0.036, -0.030, 0.028)
C7: at (-1.645, 0.297, -1.195); force (-0.199, 0.397, 0.051)
C8: at (-2.776, 0.800, -0.543); force (-1.563, 1.859, 0.602)
C9: at (-3.233, 2.191, -0.571); force (9.171, -4.143, -5.230)
C10: at (-2.328, 2.981, -1.379); force (-2.198, -0.395, 1.582)
F11: at (-2.659, 4.279, -1.475); force (0.243, 0.304, -0.230)
C12: at (-1.195, 2.535, -2.039); force (-0.269, -0.216, 0.243)
C13: at (-0.864, 1.190, -1.939); force (0.068, 0.000, -0.042)
H14: at (2.676, -0.790, -0.726); force (0.000, -0.005, 0.013)
H15: at (2.663, 0.471, 0.512); force (0.002, -0.005, 0.000)
H16: at (3.947, -0.740, 0.502); force (-0.009, 0.000, 0.000)
H17: at (2.285, -2.515, 1.027); force (0.001, 0.018, 0.011)
H18: at (3.372, -1.313, 2.931); force (-0.016, 0.002, 0.000)
H19: at (1.738, -1.822, 3.355); force (-0.018, -0.016, 0.019)
H20: at (2.061, -0.137, 2.939); force (0.002, -0.028, -0.008)
H21: at (0.291, -0.237, 1.072); force (-0.005, -0.007, -0.002)
H22: at (-0.030, -1.885, 1.640); force (-0.010, -0.013, 0.015)
H23: at (-1.091, -2.130, -2.391); force (0.001, 0.021, 0.003)
H24: at (-2.243, -2.147, -0.247); force (0.006, -0.002, -0.007)
H25: at (-3.398, 0.135, 0.043); force (0.083, -0.213, -0.003)
H26: at (-4.003, 2.538, -0.132); force (-5.248, 2.358, 2.996)
H27: at (-0.601, 3.231, -2.612); force (-0.044, 0.041, 0.019)
H28: at (0.022, 0.834, -2.452); force (-0.013, 0.005, 0.005)

**N[C@H]1CC[C@H]1CCl**

Energy above the relaxed shape: 8.173 eV

N1: at (-0.070, 0.145, 1.648); force (0.574, 1.764, 2.689)
C2: at (-0.248, 0.826, 0.346); force (-11.919, -1.327, 5.850)
C3: at (0.726, 1.312, -0.411); force (10.348, 3.924, 5.442)
C4: at (1.171, 0.024, -0.731); force (1.666, -3.123, -9.077)
C5: at (-0.261, -0.358, -0.596); force (-4.290, -0.190, -4.664)
C6: at (-0.828, -1.764, -0.476); force (0.261, 16.736, 21.271)
Cl7: at (-2.549, -1.664, -0.009); force (0.261, -0.188, 0.021)
H8: at (0.288, 0.868, 2.379); force (-0.962, -1.727, -1.498)
H9: at (-0.991, -0.283, 2.026); force (1.959, 1.321, -1.166)
H10: at (-1.243, 1.553, 0.409); force (1.991, -1.772, -0.235)
H11: at (1.799, 1.699, 0.560); force (-2.425, -0.267, -1.914)
H12: at (0.802, 2.186, -0.885); force (-0.434, 2.683, -2.507)
H13: at (1.925, -0.587, -0.316); force (0.668, 0.004, 1.019)
H14: at (1.361, 0.070, -1.942); force (0.417, -0.798, 2.498)
H15: at (-0.881, 0.067, -1.506); force (1.511, -0.470, 1.018)
H16: at (-0.103, -1.967, 0.474); force (-2.236, -0.984, -1.617)
H17: at (-0.746, -2.320, -1.050); force (2.612, -15.588, -17.129)